Computed conformers (gas phase, atoms numbered as in the SMILES, hydrogens last, machine-learned potential, ±0.4 kJ/mol):

**CC(=O)OCCC(C)C**

conformer	shape	relative energy (kJ/mol)
1	C1-C2-O4-C5 180°; C2-O4-C5-C6 -178°; O4-C5-C6-C7 59°; C5-C6-C7-C8 -178°	0.00
2	C1-C2-O4-C5 -179°; C2-O4-C5-C6 82°; O4-C5-C6-C7 55°; C5-C6-C7-C8 -178°	0.57
3	C1-C2-O4-C5 179°; C2-O4-C5-C6 -84°; O4-C5-C6-C7 -173°; C5-C6-C7-C8 -64°	1.59
4	C1-C2-O4-C5 -179°; C2-O4-C5-C6 83°; O4-C5-C6-C7 -178°; C5-C6-C7-C8 -62°	1.61
5	C1-C2-O4-C5 180°; C2-O4-C5-C6 179°; O4-C5-C6-C7 -175°; C5-C6-C7-C8 174°	1.71

**C#CC/C(O)=C/C(=O)Cc1ccc(F)cc1**

conformer	shape	relative energy (kJ/mol)
1	C2-C3-C4-O5 179°; C3-C4-O5-H20 180°; C4-C6-C7-O8 -1°; C6-C7-C9-C10 65°; C7-C9-C10-C11 -114°; hydrogen bond O5-H···O8 1.65 Å	0.00
2	C2-C3-C4-O5 179°; C3-C4-O5-H20 180°; C4-C6-C7-O8 -1°; C6-C7-C9-C10 59°; C7-C9-C10-C11 -119°; hydrogen bond O5-H···O8 1.65 Å	0.30
3	C2-C3-C4-O5 180°; C3-C4-O5-H20 -180°; C4-C6-C7-O8 -1°; C6-C7-C9-C10 47°; C7-C9-C10-C11 -114°; hydrogen bond O5-H···O8 1.65 Å	0.44
4	C2-C3-C4-O5 -179°; C3-C4-O5-H20 -180°; C4-C6-C7-O8 0°; C6-C7-C9-C10 173°; C7-C9-C10-C11 74°; hydrogen bond O5-H···O8 1.66 Å	3.68
5	C2-C3-C4-O5 179°; C3-C4-O5-H20 -180°; C4-C6-C7-O8 0°; C6-C7-C9-C10 175°; C7-C9-C10-C11 86°; hydrogen bond O5-H···O8 1.66 Å	3.82

**C#CC/C(O)=C\C(=O)Cc1ccc(F)cc1**

conformer	shape	relative energy (kJ/mol)
1	C2-C3-C4-O5 0°; C3-C4-O5-H20 0°; C4-C6-C7-O8 0°; C6-C7-C9-C10 73°; C7-C9-C10-C11 64°	0.00
2	C2-C3-C4-O5 -1°; C3-C4-O5-H20 1°; C4-C6-C7-O8 0°; C6-C7-C9-C10 73°; C7-C9-C10-C11 69°	0.04